# Conformers, computed (isolated molecules, atoms numbered as in the SMILES, hydrogens last, ±0.004 eV)

## C=CO[C@H](/C=C/C(N)=O)c1cccs1

conformer: shape, ΔE (eV)
- 1: C1-C2-O3-C4 -1°; C2-O3-C4-C5 -164°; O3-C4-C5-C6 0°; C5-C6-C7-N8 179°; C6-C7-N8-H21 -175°, 0.000
- 2: C1-C2-O3-C4 -4°; C2-O3-C4-C5 -160°; O3-C4-C5-C6 -127°; C5-C6-C7-N8 -177°; C6-C7-N8-H21 4°, 0.033
- 3: C1-C2-O3-C4 -168°; C2-O3-C4-C5 -171°; O3-C4-C5-C6 -1°; C5-C6-C7-N8 179°; C6-C7-N8-H21 -178°, 0.037
- 4: C1-C2-O3-C4 -2°; C2-O3-C4-C5 -165°; O3-C4-C5-C6 128°; C5-C6-C7-N8 179°; C6-C7-N8-H21 -175°, 0.050
- 5: C1-C2-O3-C4 1°; C2-O3-C4-C5 -78°; O3-C4-C5-C6 -135°; C5-C6-C7-N8 -174°; C6-C7-N8-H21 172°, 0.064

## C=CO[C@H](/C=C\C(N)=O)c1cccs1

- 1: C1-C2-O3-C4 -2°; C2-O3-C4-C5 -74°; O3-C4-C5-C6 150°; C5-C6-C7-N8 -177°; C6-C7-N8-H21 178°, 0.000
- 2: C1-C2-O3-C4 -171°; C2-O3-C4-C5 -169°; O3-C4-C5-C6 148°; C5-C6-C7-N8 -176°; C6-C7-N8-H21 7°, 0.039
- 3: C1-C2-O3-C4 175°; C2-O3-C4-C5 -171°; O3-C4-C5-C6 147°; C5-C6-C7-N8 -173°; C6-C7-N8-H21 9°, 0.040
- 4: C1-C2-O3-C4 164°; C2-O3-C4-C5 -72°; O3-C4-C5-C6 145°; C5-C6-C7-N8 -173°; C6-C7-N8-H21 5°, 0.070
- 5: C1-C2-O3-C4 2°; C2-O3-C4-C5 -167°; O3-C4-C5-C6 88°; C5-C6-C7-N8 -36°; C6-C7-N8-H21 -174°, 0.079

## CC(=O)NC1=NOCC1

- 1: C1-C2-N4-C5 -178°; C2-N4-C5-N6 176°, 0.000
- 2: C1-C2-N4-C5 0°; C2-N4-C5-N6 -1°, 0.096
- 3: C1-C2-N4-C5 -2°; C2-N4-C5-N6 -173°, 0.179
- 4: C1-C2-N4-C5 176°; C2-N4-C5-N6 0°, 0.302

## O=C(O)[C@H](Br)CF

- 1: O1-C2-O3-H8 -1°; O1-C2-C4-Br5 90°; C2-C4-C6-F7 -68°, 0.000
- 2: O1-C2-O3-H8 1°; O1-C2-C4-Br5 -102°; C2-C4-C6-F7 -60°, 0.021
- 3: O1-C2-O3-H8 2°; O1-C2-C4-Br5 -101°; C2-C4-C6-F7 -172°, 0.076
- 4: O1-C2-O3-H8 -1°; O1-C2-C4-Br5 167°; C2-C4-C6-F7 64°, 0.115
- 5: O1-C2-O3-H8 -177°; O1-C2-C4-Br5 169°; C2-C4-C6-F7 -171°, 0.144